Reaction energies, computed (gas phase, 298.15 K, ±1 kcal/mol)

reaction: type; ΔH (kcal/mol); Gibbs energy of reaction (kcal/mol)
C[N+](C)([O-])CCc1ccc(C(F)(F)F)c([N+](=O)[O-])c1 + water, O ⇌ C[N+](C)([O-])CCc1ccc(C(F)(F)F)cc1 + nitric acid, O[N+](=O)[O-]: reverse of the nitration of the aromatic ring with nitric acid; 22.4; 20.2